Isomers (calculated, gas phase, 298.15 K):

**C13H19NO2 (±3 kJ/mol)**

isomer,relative enthalpy (kJ/mol)
CC(C)(C)CC(=O)Nc1cccc(CO)c1,0
CC(=O)OC[C@@H](CN)CCc1ccccc1,23
CC(C)(C)CN(C=O)COc1ccccc1,57
COCCC(=O)N(C)Cc1ccc(C)cc1,81
CO/C(CCCO)=N/CCc1ccccc1,111
ONc1cccc(COC2CCCCC2)c1,218

**C15H12N4O2S (±1.3 kJ/mol)**

isomer,relative enthalpy (kJ/mol)
CS(=O)(=O)c1cccc(/N=C/c2nccc3cncnc23)c1,0
CS(=O)(=O)c1cccc(/N=C\c2nccc3cncnc23)c1,1

**C9H14O2 (±0.9 kJ/mol)**

isomer,relative enthalpy (kJ/mol)
C=C[C@@H]1C[C@H](CO)CCC1=O,0
C=C[C@@H]1C[C@@H](CO)CCC1=O,5

**C12H13NO3 (±3 kJ/mol)**

isomer,relative enthalpy (kJ/mol)
CC(=O)N[C@@H]1C[C@H](c2ccccc2)OC1=O,0
COC[C@@H]1C(=O)NC(=O)[C@H]1c1ccccc1,35
CC(=O)CC(O)(O)Cc1ccc(C#N)cc1,58
NC(=O)COC(=O)c1cccc(C2CC2)c1,80
COC(=O)CC(=O)/N=C/c1ccc(C)cc1,82
C=C[C@@H](OC(=O)CC=O)c1ccc(N)cc1,141
C=C(CO/C=C\c1ccncc1)CC(=O)O,180
CCC#Cc1ccc(C(=O)OC)n1C(C)=O,228

**C12H24N4O (±1.1 kJ/mol)**

isomer,relative enthalpy (kJ/mol)
C[C@@H]([C@@H]1CCCO1)N(N)[C@@H]1CC[C@@H]2NCN[C@@H]21,0
C[C@@H]([C@@H]1CCCO1)N(N)[C@@H]1CC[C@H]2NCN[C@@H]12,21
C[C@@H]([C@@H]1CCCO1)N(N)[C@@H]1CC[C@@H]2NCN[C@H]21,60
C[C@@H]([C@@H]1CCCO1)N(N)[C@@H]1CC[C@H]2NCN[C@H]12,74

**C6H13NO2 (±1.7 kJ/mol)**

isomer,relative enthalpy (kJ/mol)
N[C@@](O)(CO)CC1CC1,0
C=C(C)[C@@](N)(O)COC,11